Weakest bonds of unstable molecules (computed, isolated molecules, 298.15 K, ±0.02 eV)

{"molecule": "C#Cc1ccc(C(=O)OO)o1", "weakest_bond": "O-O", "bond_dissociation_enthalpy_ev": 1.983}